A distorted molecule: calculated positions (pm) and forces (nN, ±0.014); atoms in the order of the SMILES, hydrogens last

# COC(=O)C(=C=O)CO

Energy above the relaxed shape: 1700 zJ

C1: at (49.1, -233.3, 112.8); force (-26.106, -12.287, -25.588)
O2: at (-37.7, -137.2, 61.7); force (-5.409, 3.426, 2.937)
C3: at (40.2, -6.0, 9.4); force (-55.022, 9.830, 10.942)
O4: at (129.4, -46.2, 0.6); force (56.923, -13.002, -9.070)
C5: at (-66.9, 99.5, 3.8); force (9.987, -7.448, -0.151)
C6: at (-188.4, 77.0, 11.5); force (-14.708, -1.890, -0.572)
O7: at (-307.4, 76.5, 6.5); force (5.339, -0.163, 1.021)
C8: at (-1.8, 192.6, -73.2); force (-3.284, 15.634, 0.350)
O9: at (52.7, 182.6, -194.2); force (-12.308, 6.158, -5.048)
H10: at (113.5, -222.7, 165.1); force (22.549, 5.277, 18.242)
H11: at (-22.6, -319.3, 141.9); force (1.881, 2.423, 0.831)
H12: at (75.7, -293.7, 4.1); force (1.266, 2.034, 4.664)
H13: at (-83.1, 287.9, -81.2); force (3.897, -3.180, 0.325)
H14: at (75.4, 219.1, -5.4); force (1.675, 2.238, 0.924)
H15: at (121.2, 134.9, -190.4); force (13.320, -9.048, 0.194)